Electron affinities of radicals, computed (isolated molecules, 298.15 K, ±1.9 kJ/mol)

radical: anion; electron affinity (kJ/mol)
- [CH2]S(=O)CCOC=O: [CH2-]S(=O)CCOC=O; 194
- CS(=O)[CH]COC=O: CS(=O)[CH-]COC=O; 217